# Bonds broken and formed, calculated (isolated molecules, 298.15 K, bond dissociation enthalpies in kcal/mol, ±0.4 kcal/mol)

COCC=S + Cl -> S=CCOCCl + [H][H]; broken C-H in COCC=S 96.3, Cl-H in Cl 103.0; formed C-Cl in S=CCOCCl 83.0, H-H in [H][H] 104.1; ΔH 199.3 - 187.1 = 12.2 kcal/mol

CP(C)C=S + C -> CC(=S)P(C)C + [H][H]; broken C-H in CP(C)C=S 85.9, C-H in C 104.7; formed C-C in CC(=S)P(C)C 78.5, H-H in [H][H] 104.1; ΔH 190.6 - 182.6 = 8.0 kcal/mol